Conformers (calculated, gas phase, atoms numbered as in the SMILES, hydrogens last, from a machine-learned potential, ±0.1 kcal/mol)

C=C(c1ccc(Br)c2nnc3c(N(C)C)c(O)cnc3c12)N(C)C:

conformer,shape,ΔE (kcal/mol)
1,C1-C2-C3-C4 -86°; C11-C12-N13-C14 -66°; C12-C16-O17-H35 1°; C1-C2-N22-C23 -154°,0.00
2,C1-C2-C3-C4 84°; C11-C12-N13-C14 -63°; C12-C16-O17-H35 0°; C1-C2-N22-C23 13°,0.01

N#CC[C@H]1CCCC1=O:

conformer,shape,ΔE (kcal/mol)
1,C2-C3-C4-C5 64°,0.00
2,C2-C3-C4-C5 -53°,0.10
3,C2-C3-C4-C5 -49°,1.28
4,C2-C3-C4-C5 67°,1.30
5,C2-C3-C4-C5 166°,2.42

CP(C)CC(=O)SCC(C)(C)C:

conformer,shape,ΔE (kcal/mol)
1,C1-P2-C4-C5 44°; P2-C4-C5-O6 -81°; C4-C5-S7-C8 179°; C5-S7-C8-C9 100°; S7-C8-C9-C10 -63°,0.00
2,C1-P2-C4-C5 173°; P2-C4-C5-O6 -83°; C4-C5-S7-C8 -176°; C5-S7-C8-C9 -102°; S7-C8-C9-C10 179°,1.04
3,C1-P2-C4-C5 179°; P2-C4-C5-O6 -80°; C4-C5-S7-C8 -176°; C5-S7-C8-C9 98°; S7-C8-C9-C10 -62°,1.26
4,C1-P2-C4-C5 -41°; P2-C4-C5-O6 -73°; C4-C5-S7-C8 -177°; C5-S7-C8-C9 179°; S7-C8-C9-C10 180°,1.27

Cc1c(C(F)(F)F)ccc(Cl)c1C(=O)c1nnns1:

conformer,shape,ΔE (kcal/mol)
1,C2-C3-C4-F5 174°; C10-C12-C13-O14 109°; C12-C13-C15-N16 -9°,0.00
2,C2-C3-C4-F5 -66°; C10-C12-C13-O14 108°; C12-C13-C15-N16 173°,3.30
3,C2-C3-C4-F5 -175°; C10-C12-C13-O14 109°; C12-C13-C15-N16 166°,3.53

O=N[C@H](Cl)CCO:

conformer,shape,ΔE (kcal/mol)
1,O1-N2-C3-Cl4 -129°; N2-C3-C5-C6 -180°; C3-C5-C6-O7 61°; C5-C6-O7-H13 -174°,0.00
2,O1-N2-C3-Cl4 -122°; N2-C3-C5-C6 56°; C3-C5-C6-O7 -72°; C5-C6-O7-H13 67°; hydrogen bond O7-H···N2 2.19 Å,0.39
3,O1-N2-C3-Cl4 -120°; N2-C3-C5-C6 -69°; C3-C5-C6-O7 -63°; C5-C6-O7-H13 174°,0.47
4,O1-N2-C3-Cl4 -133°; N2-C3-C5-C6 -177°; C3-C5-C6-O7 58°; C5-C6-O7-H13 73°,0.68
5,O1-N2-C3-Cl4 -123°; N2-C3-C5-C6 -74°; C3-C5-C6-O7 -62°; C5-C6-O7-H13 -71°,1.24

CC(=O)N[C@H](O)/C=C/[C@H]1CO1:

conformer,shape,ΔE (kcal/mol)
1,C1-C2-N4-C5 176°; C2-N4-C5-O6 -60°; N4-C5-O6-H17 63°; N4-C5-C7-C8 124°; C7-C8-C9-C10 -69°; hydrogen bond O6-H···O3 2.17 Å,0.00
2,C1-C2-N4-C5 177°; C2-N4-C5-O6 -60°; N4-C5-O6-H17 62°; N4-C5-C7-C8 -112°; C7-C8-C9-C10 -74°; hydrogen bond O6-H···O3 2.14 Å,1.64
3,C1-C2-N4-C5 -176°; C2-N4-C5-O6 50°; N4-C5-O6-H17 -55°; N4-C5-C7-C8 133°; C7-C8-C9-C10 -73°; hydrogen bond O6-H···O3 1.99 Å,2.86
4,C1-C2-N4-C5 -171°; C2-N4-C5-O6 48°; N4-C5-O6-H17 -60°; N4-C5-C7-C8 -9°; C7-C8-C9-C10 -68°; hydrogen bond O6-H···O3 2.05 Å,2.88
5,C1-C2-N4-C5 -174°; C2-N4-C5-O6 49°; N4-C5-O6-H17 -60°; N4-C5-C7-C8 -10°; C7-C8-C9-C10 -69°; hydrogen bond O6-H···O3 2.06 Å,2.89